## Computed electron affinities of radicals (gas phase, 298.15 K, from a machine-learned potential, ±3 kJ/mol)

radical: anion; electron affinity (kJ/mol)
CN1CCC[C]1C(=O)O: CN1CCC[C-]1C(=O)O; 86.3
COC1C[C](C(=O)c2snnc2S(=O)(=O)NC(=O)O)SC(NN)N1: COC1C[C-](C(=O)c2snnc2S(=O)(=O)NC(=O)O)SC(NN)N1; 290.2
COC1CC(C(=O)c2snnc2S(=O)(=O)NC([O])=O)SC(NN)N1: COC1CC(C(=O)c2snnc2S(=O)(=O)NC(=O)[O-])SC(NN)N1; 437.2
COC1CC(C(=O)c2snnc2S(=O)(=O)[N]C(=O)O)SC(NN)N1: COC1CC(C(=O)c2snnc2S(=O)(=O)[N-]C(=O)O)SC(NN)N1; 495.0